Calculated reaction thermochemistry (isolated molecules, 298.15 K, ±0.03 eV)

reaction: type | reaction enthalpy (eV) | ΔG (eV)
O=C1CCC(Br)CC1 + O → OC1(O)CCC(Br)CC1: hydration of the carbonyl group | -0.335 | 0.187
O=C1CCC(Br)CC1 + NO → ON=C1CCC(Br)CC1 + O: oxime formation | -0.493 | -0.421
O=C1CCC(Br)CC1 + ClCl → O=C1CCC(Br)CC1Cl + Cl: chlorination of a saturated carbon | -1.192 | -1.174
O=C1CCC(Br)CC1 + N → NC1CCC(=O)CC1 + Br: exchange of bromine for amino | 0.222 | 0.246
O=C1CCC(Br)CC1CO + Cl → O=C1CCC(Cl)CC1CO + Br: exchange of bromine for chlorine | 0.081 | 0.079
O=C1CCC(Br)CC1CO + CN → CN=C1CCC(Br)CC1CO + O: imine formation with methylamine | -0.059 | -0.002
O=C1CCC(Br)CC1CO + C → CC1CC(Br)CCC1=O + CO: exchange of groups with methane | 0.332 | 0.221
O=C1CCC(Br)CC1CO → C=C1CC(Br)CCC1=O + O: loss of water | 0.476 | -0.035
O=C1CCC(Br)CC1Cc1ccccc1 + ClCl → O=C1CCC(Br)CC1Cc1ccccc1Cl + Cl: chlorination of the aromatic ring | -1.288 | -1.258
O=C1CCC(Br)CC1Cc1ccccc1 + [H][H] → OC1CCC(Br)CC1Cc1ccccc1: hydrogenation of the C=O bond | -0.677 | -0.287
O=C1CCC(Br)CC1Cc1ccccc1 + O[N+](=O)[O-] → O=C1CCC(Br)CC1Cc1cccc([N+](=O)[O-])c1 + O: nitration of the aromatic ring with nitric acid | -1.335 | -1.253
O=C1CCC(Br)CC1Cc1ccccc1 + CN → CN=C1CCC(Br)CC1Cc1ccccc1 + O: imine formation with methylamine | 0.015 | 0.072